Calculated forces (eV/Å, ±0.009) and positions (Å), a distorted molecule. Atoms in the order of the SMILES, hydrogens last

## COCc1cccc(P(C)(C)=O)c1

Energy above the relaxed shape: 4.065 eV

Forces:
C1 -1.888 -0.687 0.225
O2 1.047 0.423 2.319
C3 -2.168 -5.112 -1.479
C4 -1.919 7.826 -0.657
C5 -0.641 1.405 1.510
C6 2.053 -1.792 -0.643
C7 -0.140 2.963 0.016
C8 1.977 1.239 1.615
P9 -5.421 -2.753 -2.483
C10 -2.911 7.347 -0.591
C11 6.386 2.223 3.941
O12 1.655 -0.817 0.292
C13 -0.492 -8.839 -2.351
H14 1.284 2.201 -0.899
H15 1.535 -2.232 -0.134
H16 -0.875 0.275 -1.044
H17 1.562 -0.077 0.682
H18 0.548 0.526 0.693
H19 -1.186 -0.004 -0.892
H20 -0.395 0.090 0.249
H21 0.501 -0.266 0.503
H22 0.590 0.128 -0.171
H23 0.097 -0.114 0.128
H24 3.818 -6.030 0.096
H25 -1.022 0.842 -0.531
H26 -1.576 -1.394 0.098
H27 -3.272 -0.275 -1.591
H28 0.853 2.908 1.102

Positions:
C1 1.272 -2.275 2.253
O2 1.607 -2.437 0.825
C3 2.509 -1.299 0.458
C4 1.654 -0.205 0.430
C5 2.173 1.051 0.809
C6 1.332 2.256 0.738
C7 0.112 2.216 0.091
C8 -0.419 1.056 -0.421
P9 -1.955 1.157 -1.178
C10 -3.020 -0.213 -0.255
C11 -1.832 0.236 -2.964
O12 -2.710 2.453 -1.260
C13 0.369 0.006 -0.136
H14 0.627 -3.228 2.574
H15 0.613 -1.282 2.401
H16 2.177 -2.284 2.940
H17 3.240 -1.170 1.195
H18 2.807 -1.644 -0.552
H19 3.171 1.126 1.340
H20 1.830 3.184 0.983
H21 -0.462 3.133 -0.128
H22 -4.010 -0.355 -0.711
H23 -3.181 0.172 0.749
H24 -2.463 -0.979 -0.267
H25 -1.263 -0.716 -2.750
H26 -1.082 0.980 -3.446
H27 -2.767 0.207 -3.313
H28 -0.044 -1.109 -0.558